# Opening of the epoxide with water with O by substituent, calculated (gas phase, 298.15 K, ±0.4 kcal/mol)

| substituent | molecule | product | reaction enthalpy (kcal/mol) |
| --- | --- | --- | --- |
| bromo | BrC1CO1 (bromooxirane) | OCC(O)Br | -28.3 |
| hydroxy | OC1CO1 (hydroxyoxirane) | OCC(O)O | -27.1 |
| formyl | O=CC1CO1 (formyloxirane) | O=CC(O)CO | -24.8 |
| cyano | N#CC1CO1 (cyanooxirane) | N#CC(O)CO | -24.2 |
| 2-thienyl | c1csc(C2CO2)c1 ((2-thienyl)oxirane) | OCC(O)c1cccs1 | -23.1 |
| 4-aminophenyl | Nc1ccc(C2CO2)cc1 ((4-aminophenyl)oxirane) | Nc1ccc(C(O)CO)cc1 | -22.1 |
| 4-chlorophenyl | Clc1ccc(C2CO2)cc1 ((4-chlorophenyl)oxirane) | OCC(O)c1ccc(Cl)cc1 | -21.8 |
| isopropenyl | C=C(C)C1CO1 (isopropenyloxirane) | C=C(C)C(O)CO | -21.8 |